Molecules relaxed and distorted: calculated positions (Å); atoms in the order of the SMILES, hydrogens last

# Cc1ccc(-c2cccc(/C=C\B(O)O)c2)cc1

0.629 eV higher:
atom  x (Å)   y (Å)   z (Å)
C1    -2.430  2.123   -4.841
C2    -2.021  1.617   -3.518
C3    -2.552  0.450   -2.954
C4    -2.067  -0.002  -1.684
C5    -1.091  0.649   -0.984
C6    -0.635  0.163   0.295
C7    -1.456  -0.370  1.247
C8    -1.007  -0.841  2.485
C9    0.341   -0.798  2.770
C10   1.215   -0.272  1.855
C11   2.692   -0.206  2.127
C12   3.462   -1.152  2.732
B13   3.062   -2.634  3.147
O14   1.987   -3.309  2.565
O15   3.746   -3.275  4.120
C16   0.727   0.243   0.620
C17   -0.537  1.803   -1.520
C18   -1.018  2.307   -2.766
H19   -2.195  3.127   -5.013
H20   -3.531  1.970   -4.963
H21   -1.964  1.470   -5.643
H22   -3.323  -0.114  -3.466
H23   -2.492  -0.911  -1.264
H24   -2.537  -0.360  1.028
H25   -1.745  -1.204  3.219
H26   0.690   -1.111  3.715
H27   3.150   0.695   1.785
H28   4.463   -0.898  2.842
H29   1.531   -2.825  1.948
H30   4.468   -2.754  4.459
H31   1.460   0.638   -0.098
H32   0.205   2.406   -1.040
H33   -0.564  3.223   -3.189

Relaxed:
atom  x (Å)   y (Å)   z (Å)
C1    -2.467  2.079   -4.847
C2    -2.003  1.605   -3.499
C3    -2.545  0.459   -2.918
C4    -2.098  -0.001  -1.688
C5    -1.090  0.673   -0.994
C6    -0.604  0.174   0.311
C7    -1.488  -0.367  1.249
C8    -1.023  -0.827  2.473
C9    0.333   -0.769  2.778
C10   1.239   -0.255  1.848
C11   2.687   -0.191  2.119
C12   3.440   -1.138  2.706
B13   3.045   -2.595  3.146
O14   2.034   -3.321  2.602
O15   3.772   -3.251  4.097
C16   0.752   0.232   0.631
C17   -0.551  1.823   -1.570
C18   -1.002  2.281   -2.802
H19   -2.207  3.123   -5.007
H20   -3.547  1.977   -4.949
H21   -2.004  1.494   -5.642
H22   -3.323  -0.084  -3.440
H23   -2.522  -0.905  -1.269
H24   -2.547  -0.396  1.029
H25   -1.718  -1.220  3.201
H26   0.688   -1.109  3.740
H27   3.169   0.724   1.786
H28   4.485   -0.869  2.839
H29   1.526   -2.823  1.958
H30   4.474   -2.715  4.464
H31   1.452   0.630   -0.093
H32   0.212   2.378   -1.040
H33   -0.576  3.182   -3.223

# Fc1ccc(/C(=C\c2ccccc2)C2CC2)cc1

Relaxed:
atom  x (Å)   y (Å)   z (Å)
F1    1.419   0.898   4.724
C2    0.807   0.574   3.573
C3    -0.373  1.213   3.240
C4    -1.001  0.867   2.047
C5    -0.448  -0.089  1.192
C6    -1.126  -0.461  -0.075
C7    -0.486  -0.577  -1.253
C8    0.910   -0.221  -1.564
C9    1.535   0.913   -1.035
C10   2.845   1.222   -1.374
C11   3.556   0.408   -2.251
C12   2.940   -0.711  -2.800
C13   1.626   -1.015  -2.464
C14   -2.582  -0.738  0.055
C15   -3.504  -0.805  -1.125
C16   -3.580  0.372   -0.197
C17   0.736   -0.723  1.576
C18   1.373   -0.398  2.766
H19   -0.784  1.959   3.902
H20   -1.925  1.355   1.775
H21   -1.046  -0.982  -2.087
H22   0.987   1.557   -0.362
H23   3.311   2.104   -0.958
H24   4.576   0.652   -2.515
H25   3.478   -1.344  -3.492
H26   1.146   -1.884  -2.897
H27   -2.835  -1.385  0.886
H28   -3.096  -0.631  -2.108
H29   -4.300  -1.533  -1.088
H30   -3.183  1.307   -0.563
H31   -4.429  0.455   0.466
H32   1.164   -1.478  0.931
H33   2.288   -0.883  3.072

7.430 eV higher:
atom  x (Å)   y (Å)   z (Å)
F1    1.299   1.019   4.582
C2    0.790   0.670   3.593
C3    -0.270  1.191   3.309
C4    -1.059  0.884   2.139
C5    -0.482  -0.077  1.229
C6    -1.162  -0.506  -0.060
C7    -0.509  -0.623  -1.181
C8    0.953   -0.253  -1.581
C9    1.525   0.992   -1.005
C10   3.013   1.203   -1.403
C11   3.550   0.346   -2.228
C12   2.796   -0.744  -2.830
C13   1.676   -0.939  -2.437
C14   -2.610  -0.878  0.079
C15   -3.322  -0.696  -1.127
C16   -3.589  0.368   -0.186
C17   0.697   -0.774  1.612
C18   1.404   -0.369  2.744
H19   -0.786  1.901   3.782
H20   -1.922  1.380   1.810
H21   -1.012  -0.941  -2.033
H22   0.904   1.638   -0.227
H23   3.245   2.206   -0.966
H24   4.599   0.501   -2.483
H25   3.481   -1.423  -3.372
H26   1.245   -1.829  -2.841
H27   -2.817  -1.383  0.997
H28   -3.028  -0.685  -2.135
H29   -4.214  -1.619  -0.874
H30   -3.156  1.310   -0.525
H31   -4.364  0.528   0.514
H32   1.240   -1.470  0.897
H33   2.259   -0.905  3.033